Calculated electron affinities of radicals (isolated molecules, 298.15 K, ±0.6 kcal/mol)

{"radical": "N#CC1(CCC[O])CC(B(O)O)C(F)(NO)C1", "anion": "N#CC1(CCC[O-])CC(B(O)O)C(F)(NO)C1", "electron_affinity_kcal_per_mol": 55.9}
{"radical": "N#CC1(CCCO)CC(B([O])O)C(F)(NO)C1", "anion": "N#CC1(CCCO)CC(B([O-])O)C(F)(NO)C1", "electron_affinity_kcal_per_mol": 89.4}
{"radical": "N#CC1(CN)CCNCCC1C(=O)[CH]c1ccsc1C=O", "anion": "N#CC1(CN)CCNCCC1C(=O)[CH-]c1ccsc1C=O", "electron_affinity_kcal_per_mol": 66.1}
{"radical": "N#CC1(N)CC1([S])CN", "anion": "N#CC1(N)CC1([S-])CN", "electron_affinity_kcal_per_mol": 61.1}
{"radical": "N#CC1([N]O)CCC1", "anion": "N#CC1([N-]O)CCC1", "electron_affinity_kcal_per_mol": 29.5}
{"radical": "N#CC1(N[O])CCC1", "anion": "N#CC1(N[O-])CCC1", "electron_affinity_kcal_per_mol": 30.0}
{"radical": "N#CC1(OC(F)(F)F)CCCCCC1C[N]c1ccsc1", "anion": "N#CC1(OC(F)(F)F)CCCCCC1C[N-]c1ccsc1", "electron_affinity_kcal_per_mol": 43.7}
{"radical": "N#CC1([S])CC(F)(CCO)C(OC(F)(F)F)(C(F)(F)F)C1", "anion": "N#CC1([S-])CC(F)(CCO)C(OC(F)(F)F)(C(F)(F)F)C1", "electron_affinity_kcal_per_mol": 78.0}
{"radical": "N#CC1(S)CC(F)(CC[O])C(OC(F)(F)F)(C(F)(F)F)C1", "anion": "N#CC1(S)CC(F)(CC[O-])C(OC(F)(F)F)(C(F)(F)F)C1", "electron_affinity_kcal_per_mol": 63.0}
{"radical": "N#CC12CCCC1([O])NCC2", "anion": "N#CC12CCCC1([O-])NCC2", "electron_affinity_kcal_per_mol": 62.7}
{"radical": "N#CC12CCCC1(O)[N]CC2", "anion": "N#CC12CCCC1(O)[N-]CC2", "electron_affinity_kcal_per_mol": 43.6}